Calculated positions (Å) and forces (meV/Å, ±9), one bond to hydrogen stretched or pressed. Atoms in the order of the SMILES, hydrogens last

molecule,bond,relaxed length (Å),length (Å),"force on H, away from its neighbour (meV/Å)",energy above the relaxed shape (meV)
CCCNC(=O)[C@H](N)C(C)(C)C,C10–H24,1.090,1.002,3750,151

**CCCNC(=O)[C@H](N)C(C)(C)C**

Positions:
C1 -1.759 -3.688 -1.694
C2 -1.169 -2.332 -1.338
C3 -2.089 -1.551 -0.410
N4 -1.539 -0.274 -0.008
C5 -0.610 -0.190 0.969
O6 -0.250 -1.152 1.632
C7 -0.030 1.204 1.197
N8 -0.960 2.213 0.682
C9 1.366 1.350 0.536
C10 1.309 1.039 -0.959
C11 2.356 0.406 1.218
C12 1.862 2.785 0.734
H13 -2.726 -3.580 -2.187
H14 -1.906 -4.292 -0.799
H15 -1.104 -4.241 -2.365
H16 -0.209 -2.458 -0.837
H17 -0.990 -1.746 -2.242
H18 -2.271 -2.133 0.494
H19 -3.050 -1.370 -0.892
H20 -1.711 0.561 -0.542
H21 0.122 1.277 2.280
H22 -1.822 2.183 1.214
H23 -0.576 3.138 0.813
H24 1.091 0.075 -1.122
H25 2.278 1.246 -1.414
H26 0.559 1.653 -1.458
H27 3.338 0.515 0.753
H28 2.042 -0.631 1.137
H29 2.454 0.643 2.278
H30 1.303 3.502 0.132
H31 2.906 2.855 0.428
H32 1.802 3.080 1.783

Forces:
C1 -13 -23 -16
C2 3 -8 9
C3 -3 -6 -11
N4 6 -5 -15
C5 -2 19 0
O6 3 -13 9
C7 -1 18 10
N8 -23 -4 20
C9 24 75 8
C10 761 3403 563
C11 9 15 -35
C12 -3 -17 18
H13 17 0 11
H14 -3 14 -10
H15 -6 10 6
H16 12 0 3
H17 -3 6 -9
H18 8 -5 13
H19 -15 3 -8
H20 -1 5 7
H21 2 -1 -11
H22 27 3 -10
H23 -2 -8 -5
H24 -819 -3611 -592
H25 15 66 9
H26 22 68 4
H27 -13 0 9
H28 1 -15 6
H29 -5 -1 12
H30 -2 1 0
H31 0 -1 -4
H32 4 11 7